**Tautomers, computed (isolated molecules, 298.15 K, ±2 kJ/mol)**

tautomer A	tautomer B	ΔH (A to B) (kJ/mol)	ΔG (A to B) (kJ/mol)	B at equilibrium (%)
CC(C)(C)c1nc(S(C)(=O)=O)c[nH]1	CC(C)(C)c1ncc(S(C)(=O)=O)[nH]1	2.2	2.4	27
CC(C)(C)c1nc(S)c[nH]1	CC(C)(C)C1=NCC(S)=N1	35.2	36.5	<1
CC(C)(C)c1nc(S)c[nH]1	CC(C)(C)c1ncc(S)[nH]1	-2.3	-1.3	63
CC(C)(C)c1nc(S)c[nH]1	CC(C)(C)C1=NC(=S)CN1	35.0	35.3	<1
CC(C)(C)c1nc(S)c[nH]1	CC(C)(C)C1=NCC(=S)N1	4.7	6.8	6
CC(C)(C)c1nc([N+](=O)[O-])c[nH]1	CC(C)(C)c1ncc([N+](=O)[O-])[nH]1	0.9	1.0	40
CC(C)(C)c1nc([N+](=O)[O-])c[nH]1	CC(C)(C)C1=NC([N+](=O)[O-])C=N1	78.8	77.1	<1
CC(C)(C)c1nc([N+](=O)[O-])c[nH]1	CC(C)(C)C1=NC(=[N+]([O-])O)C=N1	68.3	69.4	<1
CC(C)c1c[nH]c(-c2ccccc2)n1	CC(C)c1cnc(-c2ccccc2)[nH]1	4.6	3.5	19
CC(C)c1c[nH]c(C#N)n1	CC(C)c1cnc(C#N)[nH]1	3.1	2.9	23
CC(C)c1c[nH]c(C(C)(C)C)n1	CC(C)c1cnc(C(C)(C)C)[nH]1	5.3	5.1	11
CC(C)c1c[nH]c(C(N)=O)n1	CC(C)C1=NC(C(=N)O)N=C1	151.8	151.9	<1
CC(C)c1c[nH]c(C(N)=O)n1	CC(C)C1=NC(C(N)=O)N=C1	100.8	100.2	<1
CC(C)c1c[nH]c(C(N)=O)n1	CC(C)c1c[nH]c(C(=N)O)n1	51.8	53.5	<1
CC(C)c1c[nH]c(C(N)=O)n1	CC(C)c1cnc(C(N)=O)[nH]1	2.9	1.9	32
CC(C)c1c[nH]c(C2CC2)n1	CC(C)c1cnc(C2CC2)[nH]1	5.8	5.2	11